## Computed reaction enthalpies from bond strengths (gas phase, 298.15 K, bond dissociation enthalpies in kcal/mol, from a machine-learned potential, ±0.5 kcal/mol)

C=CCC(=O)C(=O)O + water (O) → O=C(O)C(=O)CO + ethylene (C=C)
Broken: C-C in C=CCC(=O)C(=O)O 92.4, O-H in water (O) 118.6
Formed: C-O in O=C(O)C(=O)CO 86.1, C-H in ethylene (C=C) 110.5
ΔH = 211.0 - 196.6 = 14.4 kcal/mol